Computed interaction energies (gas phase, molecules kept rigid in the shapes that they have in contact, zero with the same shapes far apart, ±0.1 kcal/mol)

NO and c1ccc2[nH]ccc2c1, N···H:

distance (Å)	interaction energy (kcal/mol)
1.64	-2.6
1.84	-6.4
2.04	-7.3
2.24	-6.8
2.44	-5.9
2.74	-4.4
3.04	-3.2
3.54	-1.9
4.04	-1.1
5.04	-0.4
6.04	-0.2
8.04	-0.1

c1cc[nH+]cc1 and c1ccc2[nH]ccc2c1, H···C:

distance (Å)	interaction energy (kcal/mol)
1.81	-14.6
2.01	-19.9
2.21	-21.2
2.41	-20.4
2.61	-18.7
2.91	-15.8
3.21	-13.1
3.71	-9.5
4.21	-6.9
5.21	-3.9
6.21	-2.3
8.21	-1.0

C#CCC#CC and F, C···H:

distance (Å)	interaction energy (kcal/mol)
1.72	-2.0
1.92	-5.4
2.12	-6.1
2.32	-5.7
2.52	-4.9
2.82	-3.6
3.12	-2.5
3.62	-1.3
4.12	-0.7
5.12	-0.2
6.12	-0.1
8.12	0.0

O=C1CC[C@@H]1[SiH3] and F, O···H:

distance (Å)	interaction energy (kcal/mol)
1.28	-1.7
1.48	-9.3
1.68	-10.9
1.88	-10.1
2.08	-8.7
2.38	-6.4
2.68	-4.7
3.18	-2.8
3.68	-1.7
4.68	-0.8
5.68	-0.4
7.68	-0.1

CC(C)CN and COC=O, N···C:

distance (Å)	interaction energy (kcal/mol)
2.82	-1.9
3.02	-4.2
3.22	-4.7
3.42	-4.4
3.62	-3.9
3.92	-3.0
4.22	-2.2
4.72	-1.4
5.22	-0.9
6.22	-0.4
7.22	-0.2
9.22	-0.1

CCCO[SiH3] and S, O···S:

distance (Å)	interaction energy (kcal/mol)
3.12	-1.6
3.32	-3.2
3.52	-3.5
3.72	-3.3
3.92	-2.9
4.22	-2.3
4.52	-1.7
5.02	-1.0
5.52	-0.6
6.52	-0.3
7.52	-0.1
9.52	0.0